Computed heats of reaction (isolated molecules, 298.15 K, ±1.7 to 4 kJ/mol)

reaction	type	ΔH (kJ/mol)	Gibbs energy of reaction (kJ/mol)
S=CCBr + Cl (hydrogen chloride) = S=CCCl + Br (hydrogen bromide)	exchange of bromine for chlorine	11.7	11.4
S=CCBr + ClCl (chlorine) = S=CC(Cl)Br + Cl (hydrogen chloride)	chlorination of a saturated carbon	-105.5	-103.2
S=CCBr + C (methane) = CBr (bromomethane) + CC=S	exchange of groups with methane	6.7	2.2
S=CCBr + C (methane) = C=S + CCBr (bromoethane)	exchange of groups with methane	24.0	19.9
Fc1cccc(Br)n1 + O[N+](=O)[O-] (nitric acid) = O=[N+]([O-])c1ccc(Br)nc1F + O (water)	nitration of the aromatic ring with nitric acid	-87.3	-82.1
Fc1cccc(Br)n1 + ClCl (chlorine) = Fc1nc(Br)ccc1Cl + Cl (hydrogen chloride)	chlorination of the aromatic ring	-106.1	-104.1
Fc1cccc(Br)n1 + Cl (hydrogen chloride) = Fc1cccc(Cl)n1 + Br (hydrogen bromide)	exchange of bromine for chlorine	2.0	2.1
Fc1cccc(Br)n1 + O[N+](=O)[O-] (nitric acid) = O=[N+]([O-])c1cc(F)nc(Br)c1 + O (water)	nitration of the aromatic ring with nitric acid	-105.5	-99.9
C=C(C)[SiH2]OCBr + ClCl (chlorine) = C=C(C)[SiH2]OC(Cl)Br + Cl (hydrogen chloride)	chlorination of a saturated carbon	-116.4	-113.0
C=C(C)[SiH2]OCBr + N (ammonia) = C=C(C)[SiH2]OCN + Br (hydrogen bromide)	exchange of bromine for amino	-0.3	0.2
C=C(C)[SiH2]OCBr + Br (hydrogen bromide) = CC(C)(Br)[SiH2]OCBr	addition of hydrogen bromide to the C=C bond	-76.9	-29.7
C=C(C)[SiH2]OCBr + C=CC=C (1,3-butadiene) = CC1([SiH2]OCBr)CC=CCC1	Diels-Alder reaction with 1,3-butadiene	-154.8	-89.9
CCC=[N+](C)[O-] + ClCl (chlorine) = CCC=[N+]([O-])CCl + Cl (hydrogen chloride)	chlorination of a saturated carbon	-107.3	-105.6
CCC=[N+](C)[O-] + C (methane) = CC (ethane) + CC=[N+](C)[O-]	exchange of groups with methane	8.9	4.5
CCC=[N+](C)[O-] + ClCl (chlorine) = CC(Cl)C=[N+](C)[O-] + Cl (hydrogen chloride)	chlorination of a saturated carbon	-124.1	-121.8
CCC=[N+](C)[O-] + C (methane) = C=[N+](C)[O-] + CCC (propane)	exchange of groups with methane	33.6	27.6
CS(=O)(=O)N1CCC(N)C1 + ClCl (chlorine) = CS(=O)(=O)N1CC(N)C(Cl)C1 + Cl (hydrogen chloride)	chlorination of a saturated carbon	-131.1	-129.0
CS(=O)(=O)N1CCC(N)C1 + ClCl (chlorine) = CS(=O)(=O)N1CCC(N)(Cl)C1 + Cl (hydrogen chloride)	chlorination of a saturated carbon	-153.3	-150.5
C=CCNC(=O)c1cccc(OC)c1 + O (water) = C=CCN + COc1cccc(C(=O)O)c1	hydrolysis of the C(=O)-N bond	21.9	17.5
C=CCNC(=O)c1cccc(OC)c1 + O (water) = COc1cccc(C(=O)NCC(C)O)c1	addition of water to the C=C bond	-60.0	-9.1
C=CCNC(=O)c1cccc(OC)c1 + C (methane) = C=CC (propene) + CNC(=O)c1cccc(OC)c1	exchange of groups with methane	14.7	4.2
C=CCNC(=O)c1cccc(OC)c1 + O[N+](=O)[O-] (nitric acid) = C=CCNC(=O)c1cccc(OC)c1[N+](=O)[O-] + O (water)	nitration of the aromatic ring with nitric acid	-95.1	-87.2
CSc1cccc(C(=O)OCC#N)c1 + O[N+](=O)[O-] (nitric acid) = CSc1cccc(C(=O)OCC#N)c1[N+](=O)[O-] + O (water)	nitration of the aromatic ring with nitric acid	-84.2	-76.8
CSc1cccc(C(=O)OCC#N)c1 + O[N+](=O)[O-] (nitric acid) = CSc1ccc([N+](=O)[O-])c(C(=O)OCC#N)c1 + O (water)	nitration of the aromatic ring with nitric acid	-99.7	-91.7
CSc1cccc(C(=O)OCC#N)c1 + ClCl (chlorine) = N#CCOC(=O)c1cccc(SCCl)c1 + Cl (hydrogen chloride)	chlorination of a saturated carbon	-107.3	-104.4
CSc1cccc(C(=O)OCC#N)c1 + ClCl (chlorine) = CSc1cccc(C(=O)OC(Cl)C#N)c1 + Cl (hydrogen chloride)	chlorination of a saturated carbon	-99.6	-95.6
CC(C)(C)C(N)C(=O)NCC1CO1 + ClCl (chlorine) = CC(C)(CCl)C(N)C(=O)NCC1CO1 + Cl (hydrogen chloride)	chlorination of a saturated carbon	-117.6	-115.3
CC(C)(C)C(N)C(=O)NCC1CO1 + O (water) = CC(C)(C)C(N)C(=O)O + NCC1CO1 (aminomethyloxirane)	hydrolysis of the C(=O)-N bond	32.8	25.2
CC(C)(C)C(N)C(=O)NCC1CO1 + O (water) = CC(C)(C)C(N)C(=O)NCC(O)CO	opening of the epoxide with water	-100.6	-53.4
CC(C)(C)C(N)C(=O)NCC1CO1 + ClCl (chlorine) = CC(C)(C)C(N)C(=O)NC(Cl)C1CO1 + Cl (hydrogen chloride)	chlorination of a saturated carbon	-125.6	-122.9